Tautomeric equilibria (computed, isolated molecules, 298.15 K, ±0.2 to 0.7 kcal/mol)

{"tautomer_a": "COc1ccc(C=C(O)CC(=O)N(C)C)cc1", "tautomer_b": "COc1ccc(CC(=O)C=C(O)N(C)C)cc1", "delta_h_a_to_b_kcal_per_mol": -4.3, "delta_g_a_to_b_kcal_per_mol": -3.9, "b_at_equilibrium": ">99"}
{"tautomer_a": "COc1ccc(CC(O)=CC(=O)N(C)C)cc1", "tautomer_b": "COc1ccc(CC(=O)C=C(O)N(C)C)cc1", "delta_h_a_to_b_kcal_per_mol": 3.7, "delta_g_a_to_b_kcal_per_mol": 3.8, "b_at_equilibrium": "<1"}
{"tautomer_a": "COc1ccc(CC(=O)CC(=O)N(C)C)cc1", "tautomer_b": "COc1ccc(CC(=O)C=C(O)N(C)C)cc1", "delta_h_a_to_b_kcal_per_mol": 3.6, "delta_g_a_to_b_kcal_per_mol": 3.4, "b_at_equilibrium": "<1"}
{"tautomer_a": "COc1ccc(C=C(O)C=C(O)N(C)C)cc1", "tautomer_b": "COc1ccc(CC(=O)C=C(O)N(C)C)cc1", "delta_h_a_to_b_kcal_per_mol": -21.7, "delta_g_a_to_b_kcal_per_mol": -22.3, "b_at_equilibrium": ">99"}
{"tautomer_a": "C1=C2CCCN=C2SN1", "tautomer_b": "c1nsc2c1CCCN2", "delta_h_a_to_b_kcal_per_mol": -16.2, "delta_g_a_to_b_kcal_per_mol": -15.9, "b_at_equilibrium": ">99"}
{"tautomer_a": "C1=NSC2=NCCCC12", "tautomer_b": "c1nsc2c1CCCN2", "delta_h_a_to_b_kcal_per_mol": -15.7, "delta_g_a_to_b_kcal_per_mol": -15.6, "b_at_equilibrium": ">99"}
{"tautomer_a": "CC=CC=O", "tautomer_b": "CC=C=CO", "delta_h_a_to_b_kcal_per_mol": 26.3, "delta_g_a_to_b_kcal_per_mol": 25.8, "b_at_equilibrium": "<1"}
{"tautomer_a": "CN(C)c1cc(-c2ccccc2)n[nH]1", "tautomer_b": "CN(C)c1cc(-c2ccccc2)[nH]n1", "delta_h_a_to_b_kcal_per_mol": -1.7, "delta_g_a_to_b_kcal_per_mol": -1.7, "b_at_equilibrium": 95}